## Geometry, calculated (gas phase, Å, at the energy minimum)

44
C14H21N5O3S
H -1.99 -1.27 2.88
H 2.91 -1.86 -0.13
C 1.04 2.02 0.18
H -1.49 -2.24 -1.87
H -3.65 0.02 -0.51
C -1.16 -1.95 3.00
N 0.89 -1.71 0.53
C 2.25 -2.25 0.66
C 0.87 -0.32 0.86
C 0.24 1.92 -2.75
N 0.38 0.74 -3.41
C 1.28 3.07 -0.89
N -0.80 0.31 -3.79
H 1.39 0.34 -1.11
C -1.80 -0.60 -0.58
H -0.92 -2.47 2.08
N 1.34 2.60 -2.26
H 2.65 -1.99 1.63
H 0.60 -3.08 -0.96
H -1.65 -2.69 -0.18
C 0.32 -2.05 -0.78
H -2.67 1.00 -3.47
C -1.10 2.24 -2.71
C 0.56 0.11 2.16
S 0.26 -1.02 3.49
H -1.76 -0.35 0.48
N -1.69 1.21 -3.37
C -1.20 -1.96 -0.85
H 0.23 1.75 3.47
O -3.16 -0.62 -1.03
C 0.70 2.41 1.47
O -0.11 -0.23 4.63
H 2.18 2.07 -2.46
H -1.34 -2.64 3.81
O 1.37 -1.93 3.61
H -1.25 0.17 -1.12
H 2.22 3.58 -0.68
H 0.76 -1.46 -1.59
C 1.14 0.66 -0.10
C 0.48 1.46 2.46
H 2.21 -3.34 0.58
H -1.66 3.06 -2.29
H 0.61 3.46 1.71
H 0.50 3.83 -0.81

Structure: CN(CCCO)c1cc(CNc2c[nH]nn2)ccc1S(C)(=O)=O

15
C7H4N2O2
C -0.36 2.62 -0.75
C -0.31 -0.50 0.96
C -0.53 -1.59 -0.10
H 0.14 -1.01 1.82
C 0.74 0.46 0.33
O 2.38 -0.16 -1.38
C 0.15 1.65 -0.26
C 1.37 -0.39 -0.78
O -1.40 -2.41 -0.13
H 1.51 0.73 1.05
H 0.68 -2.14 -1.73
H -0.81 3.49 -1.18
N -2.54 0.60 1.76
C -1.56 0.11 1.40
N 0.53 -1.47 -0.99

Structure: C#C[C@@H]1C(=O)NC(=O)[C@@H]1C#N

25
C13H11N
C 2.38 -2.46 -0.72
H -2.03 -1.00 -1.14
H 3.11 -3.28 1.12
H -0.11 0.20 -2.24
C 1.51 -1.54 -1.31
C 1.63 -1.76 1.46
C 0.14 1.68 -0.74
H -3.48 0.47 0.09
H -0.30 3.48 0.23
C -2.05 2.13 0.36
N -2.25 2.23 2.98
C 2.44 -2.57 0.66
H 1.14 2.00 -1.01
C -1.66 -0.03 -0.82
C -0.23 0.28 -1.16
H 1.47 -1.46 -2.39
H 1.67 -1.84 2.53
C -0.65 2.50 -0.06
C 0.77 -0.85 0.87
C 0.70 -0.73 -0.52
C -2.16 2.19 1.82
H 3.01 -3.09 -1.34
H -2.74 2.89 -0.03
C -2.47 0.78 -0.14
H 0.14 -0.22 1.49

Structure: N#C[C@H]1C=C[C@@H](c2ccccc2)C=C1

25
C13H11N
C -0.09 1.18 1.21
H -2.72 -1.50 -2.20
C -1.13 -0.57 -1.10
H -2.19 -0.31 -4.31
H -0.29 -1.34 3.18
C -1.60 -0.13 -3.42
C 1.32 -1.21 1.78
C -0.54 0.76 -3.46
C -1.90 -0.80 -2.24
H 2.06 -1.18 -0.17
H -1.37 -1.08 -0.18
C 0.76 0.58 0.12
H -0.85 1.14 3.16
C 1.44 -0.68 0.57
C -0.22 0.66 2.43
H 1.05 1.69 -2.35
H 1.85 -2.12 2.04
C 1.28 -0.35 4.07
N 1.92 -0.15 5.01
C 0.47 -0.61 2.87
C 0.22 0.99 -2.32
H 1.53 1.31 -0.15
C -0.07 0.33 -1.13
H -0.30 1.29 -4.38
H -0.63 2.08 0.96

Structure: N#C[C@H]1C=C[C@H](c2ccccc2)C=C1

19
C6H10N2O
H -1.31 -0.23 -2.21
H 1.34 -1.42 -0.97
H -2.49 -1.40 -1.73
N -1.68 -0.85 -1.52
N 1.95 1.83 2.27
C 0.03 -0.04 0.06
H -1.03 1.17 1.52
C -1.23 -0.87 -0.24
C 0.26 1.10 -0.92
H 1.05 -1.83 0.72
H 0.49 0.73 -1.92
C 1.01 1.24 1.94
H 1.12 1.69 -0.60
H -0.60 1.77 -0.98
C -0.16 0.51 1.48
C 1.22 -1.01 0.03
H 2.13 -0.49 0.30
O -1.75 -1.55 0.62
H -0.36 -0.32 2.16

Structure: CC(C)(CC#N)C(N)=O